## Calculated reaction enthalpies from bond strengths (isolated molecules, 298.15 K, bond dissociation enthalpies in kJ/mol, machine-learned potential, ±2 kJ/mol)

CC(S)CCN(C)C + Br → CN(C)CCC(S)Br + C: ΔH 9.1 kJ/mol
  broken: C-C in CC(S)CCN(C)C 348.3, Br-H in Br 364.7
  formed: C-Br in CN(C)CCC(S)Br 265.9, C-H in C 438.0

COc1cnccc1Cl + Cl → ClCOc1cnccc1Cl + [H][H]: ΔH 62.8 kJ/mol
  broken: C-H in COc1cnccc1Cl 411.8, Cl-H in Cl 431.1
  formed: C-Cl in ClCOc1cnccc1Cl 344.7, H-H in [H][H] 435.4

CC(C)C1CCCC(Cl)N1 + S → SC1CCCC(Cl)N1 + CCC: ΔH 18.2 kJ/mol
  broken: C-C in CC(C)C1CCCC(Cl)N1 343.9, S-H in S 380.5
  formed: C-S in SC1CCCC(Cl)N1 294.4, C-H in CCC 411.8

COCNC(=O)c1cccc(C(C)C)c1 + ClCl → COCNC(=O)c1ccc(Cl)c(C(C)C)c1 + Cl: ΔH -120.4 kJ/mol
  broken: C-H in COCNC(=O)c1cccc(C(C)C)c1 469.9, Cl-Cl in ClCl 242.0
  formed: C-Cl in COCNC(=O)c1ccc(Cl)c(C(C)C)c1 401.2, H-Cl in Cl 431.1